A distorted molecule, calculated positions (Å), displacements from the relaxed shape (Å), forces (eV/Å, ±0.009) and work on the way back, half of force times distance (eV). Atoms in the order of the SMILES, hydrogens last

CC(=O)[C@H]1COC(=O)[C@@H]1[C@H]1CO1:

atom x y z dx dy dz Fx Fy Fz work
C1 0.35 1.11 -2.31 -0.02 -0.02 0.07 2.03 0.85 -0.59 0.05
C2 0.12 1.49 -0.91 0.06 -0.03 0.06 -3.84 2.94 -1.80 0.21
O3 -0.70 2.40 -0.65 -0.01 -0.03 0.03 1.39 -1.12 -0.05 -0.01
C4 0.70 0.70 0.08 0.00 0.01 -0.06 0.96 -1.61 5.50 0.17
C5 1.07 1.47 1.48 -0.01 -0.03 0.11 -1.11 2.43 -5.21 0.32
O6 0.96 0.58 2.47 -0.03 -0.02 -0.01 0.73 -0.73 3.24 0.02
C7 0.21 -0.49 2.23 0.01 -0.04 0.05 -1.22 1.16 -2.83 0.10
O8 -0.07 -1.37 2.95 -0.02 -0.04 0.00 0.28 -0.76 1.34 -0.01
C9 -0.35 -0.33 0.79 -0.06 -0.01 0.05 5.94 0.14 -0.86 0.20
C10 -0.29 -1.57 0.07 0.06 0.07 0.03 -3.98 -3.17 -1.40 0.25
C11 -1.60 -2.35 -0.07 0.00 0.03 0.01 0.03 -0.43 0.23 0.01
O12 -1.08 -1.64 -1.19 -0.01 0.01 0.00 0.65 0.37 0.84 0.00
H13 1.44 1.23 -2.50 -0.01 0.02 0.05 -0.32 -0.31 0.06 0.00
H14 -0.12 1.74 -3.03 0.04 -0.03 0.04 -0.72 0.66 -0.23 0.03
H15 0.10 0.11 -2.53 0.01 0.02 0.00 -0.27 -1.27 0.07 0.01
H16 1.55 0.15 -0.28 -0.02 0.00 -0.03 0.32 -0.36 -0.07 0.00
H17 0.37 2.38 1.41 0.00 0.06 -0.11 0.36 -1.39 1.05 0.10
H18 2.04 1.90 1.32 -0.05 0.01 -0.02 0.71 -0.30 0.70 0.03
H19 -1.19 0.19 0.77 0.09 0.07 0.00 -3.99 1.55 0.11 0.13
H20 0.58 -2.19 0.02 0.00 0.02 0.00 0.59 0.18 0.13 0.00
H21 -2.54 -1.88 0.37 -0.04 0.08 0.02 1.28 -0.69 -0.51 0.06
H22 -1.63 -3.49 -0.19 -0.05 -0.04 0.00 0.17 1.87 0.29 0.04

Sum of the work: 1.70 eV. Energy above the relaxed shape: 1.69 eV